Vibrations, computed (isolated molecules, harmonic)

**C=C/C(CCCl)=N/O, C5H8ClNO**

Frequencies (harmonic, cm-1): 48, 97, 123, 151, 215, 306, 336, 367, 427, 496, 546, 597, 716, 770, 786, 869, 936, 979, 1010, 1022, 1057, 1065, 1165, 1266, 1303, 1310, 1325, 1368, 1394, 1469, 1495, 1506, 1651, 1680, 3087, 3098, 3139, 3160, 3166, 3185, 3251, 3843
Zero-point energy: 334 kJ/mol
Entropy at 298.15 K (vibrations below 60 cm^-1 counted as 60): 392.8 J/(mol K)
Rotational constants (GHz): 2.177, 1.030, 0.730

**C=C/C(CCCl)=N\O, C5H8ClNO**

Frequencies (harmonic, cm-1): 87, 94, 113, 124, 220, 290, 308, 355, 365, 458, 512, 643, 717, 761, 796, 834, 956, 1002, 1018, 1024, 1031, 1102, 1173, 1236, 1299, 1314, 1325, 1380, 1421, 1458, 1490, 1500, 1650, 1685, 3047, 3087, 3117, 3158, 3181, 3219, 3250, 3850
Zero-point energy: 333 kJ/mol
Entropy at 298.15 K (vibrations below 60 cm^-1 counted as 60): 395.2 J/(mol K)
Rotational constants (GHz): 2.803, 0.814, 0.636

**C=C/C(CO)=N/O, C4H7NO2**

Frequencies (harmonic, cm-1): 86, 128, 237, 267, 317, 342, 437, 473, 491, 558, 597, 716, 858, 937, 949, 978, 1022, 1049, 1089, 1211, 1312, 1315, 1371, 1389, 1452, 1469, 1509, 1650, 1681, 3036, 3148, 3166, 3182, 3256, 3816, 3851
Zero-point energy: 295 kJ/mol
Entropy at 298.15 K (vibrations below 60 cm^-1 counted as 60): 353.7 J/(mol K)
Rotational constants (GHz): 4.089, 2.082, 1.465

**C=C/C(COC(C)=O)=N/O, C6H9NO3**

Frequencies (harmonic, cm-1): 23, 40, 72, 97, 144, 200, 222, 289, 321, 358, 415, 454, 496, 561, 598, 605, 645, 742, 838, 881, 959, 979, 995, 1028, 1030, 1071, 1073, 1084, 1263, 1283, 1316, 1331, 1397, 1399, 1417, 1477, 1481, 1488, 1518, 1655, 1682, 1798, 3068, 3110, 3145, 3157, 3177, 3183, 3186, 3251, 3844
Zero-point energy: 394 kJ/mol
Entropy at 298.15 K (vibrations below 60 cm^-1 counted as 60): 433.9 J/(mol K)
Rotational constants (GHz): 1.994, 0.881, 0.693

**C=C/C(COC(C)=O)=N\O, C6H9NO3**

Frequencies (harmonic, cm-1): 28, 44, 62, 104, 120, 176, 214, 281, 318, 339, 373, 455, 474, 497, 607, 621, 685, 758, 812, 941, 953, 966, 988, 1025, 1037, 1070, 1074, 1083, 1259, 1281, 1317, 1336, 1375, 1410, 1446, 1460, 1481, 1488, 1509, 1648, 1686, 1802, 3067, 3077, 3141, 3142, 3159, 3183, 3219, 3252, 3846
Zero-point energy: 393 kJ/mol
Entropy at 298.15 K (vibrations below 60 cm^-1 counted as 60): 439.5 J/(mol K)
Rotational constants (GHz): 2.473, 0.688, 0.613

**C=C/C(CSC)=N/O, C5H9NOS**

Frequencies (harmonic, cm-1): 57, 95, 126, 156, 191, 238, 278, 308, 369, 417, 486, 531, 593, 677, 735, 792, 820, 890, 934, 977, 984, 1011, 1018, 1048, 1178, 1265, 1311, 1327, 1362, 1391, 1463, 1473, 1481, 1488, 1649, 1681, 3048, 3083, 3140, 3149, 3152, 3162, 3185, 3253, 3840
Zero-point energy: 358 kJ/mol
Entropy at 298.15 K (vibrations below 60 cm^-1 counted as 60): 401.2 J/(mol K)
Rotational constants (GHz): 1.846, 1.607, 0.993